## Bond dissociation enthalpies (calculated, isolated molecules, 298.15 K, ±0.6 kcal/mol)

### CC(=O)CC=Cc1cccc([N+](=O)[O-])c1

bond: radicals formed, bond dissociation enthalpy (kcal/mol)
C-C: acetyl radical (C[C]=O) + [CH2]C=Cc1cccc([N+](=O)[O-])c1, 64.4
C-N: CC(=O)CC=Cc1c[c]ccc1 + O=[N+][O-], 73.7
C-H: CC(=O)[CH]C=Cc1cccc([N+](=O)[O-])c1 + hydrogen atom ([H]), 77.0
C-C: methyl radical ([CH3]) + O=[C]CC=Cc1cccc([N+](=O)[O-])c1, 84.9
C-C: [CH2]C(C)=O + [CH]=Cc1cccc([N+](=O)[O-])c1, 95.3
C-H: [CH2]C(=O)CC=Cc1cccc([N+](=O)[O-])c1 + hydrogen atom ([H]), 96.7
C-H: CC(=O)CC=[C]c1cccc([N+](=O)[O-])c1 + hydrogen atom ([H]), 104.9
C-H: CC(=O)C[C]=Cc1cccc([N+](=O)[O-])c1 + hydrogen atom ([H]), 108.6
C-H: CC(=O)CC=Cc1[c]ccc([N+](=O)[O-])c1 + hydrogen atom ([H]), 112.9
C-H: CC(=O)CC=Cc1c[c]cc([N+](=O)[O-])c1 + hydrogen atom ([H]), 113.4
C-H: CC(=O)CC=Cc1[c]c([N+](=O)[O-])ccc1 + hydrogen atom ([H]), 114.2
C-H: CC(=O)CC=Cc1cc[c]c([N+](=O)[O-])c1 + hydrogen atom ([H]), 115.9
C-C: [CH]=CCC(C)=O + O=[N+]([O-])c1c[c]ccc1, 117.6

### CC(=O)Cc1cccc(C=CF)c1

C-C: acetyl radical (C[C]=O) + [CH2]c1cccc(C=CF)c1, 71.4
C-H: CC(=O)[CH]c1cccc(C=CF)c1 + hydrogen atom ([H]), 84.1
C-C: methyl radical ([CH3]) + O=[C]Cc1cccc(C=CF)c1, 85.0
C-H: [CH2]C(=O)Cc1cccc(C=CF)c1 + hydrogen atom ([H]), 96.3
C-C: [CH2]C(C)=O + FC=Cc1c[c]ccc1, 97.1
C-H: CC(=O)Cc1cccc([C]=CF)c1 + hydrogen atom ([H]), 106.5
C-H: CC(=O)Cc1[c]c(C=CF)ccc1 + hydrogen atom ([H]), 112.6
C-H: CC(=O)Cc1c[c]cc(C=CF)c1 + hydrogen atom ([H]), 112.7
C-H: CC(=O)Cc1[c]ccc(C=CF)c1 + hydrogen atom ([H]), 113.0
C-H: CC(=O)Cc1cc[c]c(C=CF)c1 + hydrogen atom ([H]), 113.0
C-H: CC(=O)Cc1cccc(C=[C]F)c1 + hydrogen atom ([H]), 113.2
C-C: CC(=O)Cc1c[c]ccc1 + [CH]=CF, 119.6
C-F: [CH]=Cc1cccc(CC(C)=O)c1 + fluorine atom ([F]), 123.7

### CC(=O)NC=Cc1cccc(-c2cccs2)c1

C-N: acetyl radical (C[C]=O) + [NH]C=Cc1cccc(-c2cccs2)c1, 78.3
N-H: CC(=O)[N]C=Cc1cccc(-c2cccs2)c1 + hydrogen atom ([H]), 89.4
C-C: methyl radical ([CH3]) + O=[C]NC=Cc1cccc(-c2cccs2)c1, 89.8
C-H: [CH2]C(=O)NC=Cc1cccc(-c2cccs2)c1 + hydrogen atom ([H]), 97.8
C-H: CC(=O)NC=[C]c1cccc(-c2cccs2)c1 + hydrogen atom ([H]), 106.2
C-H: CC(=O)NC=Cc1[c]c(-c2cccs2)ccc1 + hydrogen atom ([H]), 108.8
C-H: CC(=O)N[C]=Cc1cccc(-c2cccs2)c1 + hydrogen atom ([H]), 110.8
C-N: CC([NH])=O + [CH]=Cc1cccc(-c2cccs2)c1, 111.0
C-H: CC(=O)NC=Cc1c[c]cc(-c2cccs2)c1 + hydrogen atom ([H]), 112.6
C-H: CC(=O)NC=Cc1[c]ccc(-c2cccs2)c1 + hydrogen atom ([H]), 112.9
C-H: CC(=O)NC=Cc1cc[c]c(-c2cccs2)c1 + hydrogen atom ([H]), 113.1
C-H: CC(=O)NC=Cc1cccc(-c2[c]ccs2)c1 + hydrogen atom ([H]), 115.2
C-H: CC(=O)NC=Cc1cccc(-c2c[c]cs2)c1 + hydrogen atom ([H]), 115.5
C-H: CC(=O)NC=Cc1cccc(-c2cc[c]s2)c1 + hydrogen atom ([H]), 117.8
C-C: [CH]=CNC(C)=O + [c]1cccc(-c2cccs2)c1, 118.2
C-C: CC(=O)NC=Cc1c[c]ccc1 + [c]1cccs1, 123.9

### CC(=O)NC=Cc1cccc(N(C)C)c1

C-N: C[N]c1cccc(C=CNC(C)=O)c1 + methyl radical ([CH3]), 69.9
C-N: acetyl radical (C[C]=O) + CN(C)c1cccc(C=C[NH])c1, 77.7
N-H: CC(=O)[N]C=Cc1cccc(N(C)C)c1 + hydrogen atom ([H]), 88.5
C-C: methyl radical ([CH3]) + CN(C)c1cccc(C=CN[C]=O)c1, 89.2
C-H: [CH2]N(C)c1cccc(C=CNC(C)=O)c1 + hydrogen atom ([H]), 90.2
C-N: CC(=O)NC=Cc1c[c]ccc1 + C[N]C, 94.7
C-H: [CH2]C(=O)NC=Cc1cccc(N(C)C)c1 + hydrogen atom ([H]), 97.8
C-H: CC(=O)NC=[C]c1cccc(N(C)C)c1 + hydrogen atom ([H]), 106.6
C-H: CC(=O)NC=Cc1[c]c(N(C)C)ccc1 + hydrogen atom ([H]), 108.2
C-H: CC(=O)N[C]=Cc1cccc(N(C)C)c1 + hydrogen atom ([H]), 109.0
C-N: CC([NH])=O + [CH]=Cc1cccc(N(C)C)c1, 110.4
C-H: CC(=O)NC=Cc1[c]ccc(N(C)C)c1 + hydrogen atom ([H]), 110.6
C-H: CC(=O)NC=Cc1cc[c]c(N(C)C)c1 + hydrogen atom ([H]), 111.5
C-H: CC(=O)NC=Cc1c[c]cc(N(C)C)c1 + hydrogen atom ([H]), 112.1
C-C: [CH]=CNC(C)=O + CN(C)c1c[c]ccc1, 117.7

### CC(=O)Nc1cccc(C=CCF)c1

C-H: CC(=O)Nc1cccc(C=C[CH]F)c1 + hydrogen atom ([H]), 79.7
C-N: acetyl radical (C[C]=O) + [NH]c1cccc(C=CCF)c1, 83.5
C-C: methyl radical ([CH3]) + O=[C]Nc1cccc(C=CCF)c1, 87.9
C-F: [CH2]C=Cc1cccc(NC(C)=O)c1 + fluorine atom ([F]), 92.9
N-H: CC(=O)[N]c1cccc(C=CCF)c1 + hydrogen atom ([H]), 96.6
C-H: [CH2]C(=O)Nc1cccc(C=CCF)c1 + hydrogen atom ([H]), 98.1
C-C: [CH]=Cc1cccc(NC(C)=O)c1 + [CH2]F, 102.5
C-H: CC(=O)Nc1cccc([C]=CCF)c1 + hydrogen atom ([H]), 105.0
C-N: CC([NH])=O + FCC=Cc1c[c]ccc1, 110.1
C-H: CC(=O)Nc1cccc(C=[C]CF)c1 + hydrogen atom ([H]), 110.3
C-H: CC(=O)Nc1[c]c(C=CCF)ccc1 + hydrogen atom ([H]), 112.1
C-H: CC(=O)Nc1c[c]cc(C=CCF)c1 + hydrogen atom ([H]), 112.9
C-H: CC(=O)Nc1cc[c]c(C=CCF)c1 + hydrogen atom ([H]), 113.3
C-H: CC(=O)Nc1[c]ccc(C=CCF)c1 + hydrogen atom ([H]), 113.3
C-C: CC(=O)Nc1c[c]ccc1 + [CH]=CCF, 117.5

### CC(=O)Nc1cccc(C=CN(C)C)c1

C-N: C[N]C=Cc1cccc(NC(C)=O)c1 + methyl radical ([CH3]), 63.9
C-N: acetyl radical (C[C]=O) + CN(C)C=Cc1cccc([NH])c1, 83.1
C-C: methyl radical ([CH3]) + CN(C)C=Cc1cccc(N[C]=O)c1, 87.5
C-H: [CH2]N(C)C=Cc1cccc(NC(C)=O)c1 + hydrogen atom ([H]), 90.3
N-H: CC(=O)[N]c1cccc(C=CN(C)C)c1 + hydrogen atom ([H]), 95.6
C-N: [CH]=Cc1cccc(NC(C)=O)c1 + C[N]C, 96.6
C-H: [CH2]C(=O)Nc1cccc(C=CN(C)C)c1 + hydrogen atom ([H]), 97.8
C-H: CC(=O)Nc1cccc(C=[C]N(C)C)c1 + hydrogen atom ([H]), 106.0
C-H: CC(=O)Nc1cccc([C]=CN(C)C)c1 + hydrogen atom ([H]), 106.4
C-N: CC([NH])=O + CN(C)C=Cc1c[c]ccc1, 109.9
C-H: CC(=O)Nc1[c]c(C=CN(C)C)ccc1 + hydrogen atom ([H]), 111.6
C-H: CC(=O)Nc1c[c]cc(C=CN(C)C)c1 + hydrogen atom ([H]), 112.5
C-H: CC(=O)Nc1cc[c]c(C=CN(C)C)c1 + hydrogen atom ([H]), 112.7
C-H: CC(=O)Nc1[c]ccc(C=CN(C)C)c1 + hydrogen atom ([H]), 113.4
C-C: CC(=O)Nc1c[c]ccc1 + [CH]=CN(C)C, 118.5

### CC(=O)Nc1cccc(C=C[N+](=O)[O-])c1

C-N: [CH]=Cc1cccc(NC(C)=O)c1 + O=[N+][O-], 72.3
C-N: acetyl radical (C[C]=O) + [NH]c1cccc(C=C[N+](=O)[O-])c1, 84.4
C-C: methyl radical ([CH3]) + O=[C]Nc1cccc(C=C[N+](=O)[O-])c1, 88.7
N-H: CC(=O)[N]c1cccc(C=C[N+](=O)[O-])c1 + hydrogen atom ([H]), 98.0
C-H: [CH2]C(=O)Nc1cccc(C=C[N+](=O)[O-])c1 + hydrogen atom ([H]), 98.0
C-H: CC(=O)Nc1cccc([C]=C[N+](=O)[O-])c1 + hydrogen atom ([H]), 106.3
C-N: CC([NH])=O + O=[N+]([O-])C=Cc1c[c]ccc1, 110.5
C-H: CC(=O)Nc1[c]c(C=C[N+](=O)[O-])ccc1 + hydrogen atom ([H]), 112.3
C-H: CC(=O)Nc1c[c]cc(C=C[N+](=O)[O-])c1 + hydrogen atom ([H]), 113.3
C-H: CC(=O)Nc1[c]ccc(C=C[N+](=O)[O-])c1 + hydrogen atom ([H]), 113.3
C-H: CC(=O)Nc1cc[c]c(C=C[N+](=O)[O-])c1 + hydrogen atom ([H]), 113.7
C-H: CC(=O)Nc1cccc(C=[C][N+](=O)[O-])c1 + hydrogen atom ([H]), 117.1
C-C: CC(=O)Nc1c[c]ccc1 + [CH]=C[N+](=O)[O-], 120.4

### CC(=O)Nc1cccc(C=Cc2ccncc2)c1

C-N: acetyl radical (C[C]=O) + [NH]c1cccc(C=Cc2ccncc2)c1, 83.6
C-C: methyl radical ([CH3]) + O=[C]Nc1cccc(C=Cc2ccncc2)c1, 88.1
N-H: CC(=O)[N]c1cccc(C=Cc2ccncc2)c1 + hydrogen atom ([H]), 97.0
C-H: [CH2]C(=O)Nc1cccc(C=Cc2ccncc2)c1 + hydrogen atom ([H]), 97.9
C-H: CC(=O)Nc1cccc([C]=Cc2ccncc2)c1 + hydrogen atom ([H]), 104.6
C-H: CC(=O)Nc1cccc(C=[C]c2ccncc2)c1 + hydrogen atom ([H]), 104.8
C-H: CC(=O)Nc1cccc(C=Cc2c[c]ncc2)c1 + hydrogen atom ([H]), 107.5
C-N: CC([NH])=O + [c]1cccc(C=Cc2ccncc2)c1, 110.2
C-H: CC(=O)Nc1[c]c(C=Cc2ccncc2)ccc1 + hydrogen atom ([H]), 112.0
C-H: CC(=O)Nc1cccc(C=Cc2[c]cncc2)c1 + hydrogen atom ([H]), 112.4
C-H: CC(=O)Nc1c[c]cc(C=Cc2ccncc2)c1 + hydrogen atom ([H]), 113.0
C-H: CC(=O)Nc1cc[c]c(C=Cc2ccncc2)c1 + hydrogen atom ([H]), 113.1
C-H: CC(=O)Nc1[c]ccc(C=Cc2ccncc2)c1 + hydrogen atom ([H]), 113.3
C-C: [CH]=Cc1cccc(NC(C)=O)c1 + [c]1ccncc1, 117.1
C-C: CC(=O)Nc1c[c]ccc1 + [CH]=Cc1ccncc1, 117.9